Reaction enthalpies from bond strengths (computed, gas phase, 298.15 K, bond dissociation enthalpies in kJ/mol, ±1.7 kJ/mol):

CC=CCl + ammonia, N -> NCl + propene, C=CC: ΔH 127.5 kJ/mol
  broken: Cl-C in CC=CCl 400.5, N-H in ammonia, N 448.6
  formed: Cl-N in NCl 256.4, C-H in propene, C=CC 465.2

CC=CON=O + hydrogen, [H][H] -> C=CON=O + methane, C: ΔH -43.9 kJ/mol
  broken: C-C in CC=CON=O 437.4, H-H in hydrogen, [H][H] 435.4
  formed: C-H in C=CON=O 478.7, C-H in methane, C 438.0